Enthalpies of homolysis (computed, gas phase, 298.15 K, ±0.5 kcal/mol):

NCC1CC(C(N)=O)CO1:

bond	radicals formed	enthalpy of homolysis (kcal/mol)
N-H	[NH]C(=O)C1COC(CN)C1 + [H] (hydrogen atom)	114.8
C-N	NCC1CC([C]=O)CO1 + [NH2] (amino radical)	101.6
N-H	[NH]CC1CC(C(N)=O)CO1 + [H] (hydrogen atom)	100.8
C-H	NCC1[CH]C(C(N)=O)CO1 + [H] (hydrogen atom)	97.5
C-H	NCC1CC(C(N)=O)[CH]O1 + [H] (hydrogen atom)	94.7
C-H	N[CH]C1CC(C(N)=O)CO1 + [H] (hydrogen atom)	94.2
C-H	NCC1C[C](C(N)=O)CO1 + [H] (hydrogen atom)	93.9
C-H	NC[C]1CC(C(N)=O)CO1 + [H] (hydrogen atom)	93.7
C-N	[NH2] (amino radical) + [CH2]C1CC(C(N)=O)CO1	89.6
C-C	NCC1C[CH]CO1 + N[C]=O	88.2
C-C	[CH2]N + NC(=O)C1C[CH]OC1	82.2

CSc1ccc(O)s1:

bond	radicals formed	enthalpy of homolysis (kcal/mol)
C-H	CSc1c[c]c(O)s1 + [H] (hydrogen atom)	116.1
C-H	CSc1[c]cc(O)s1 + [H] (hydrogen atom)	115.7
C-O	CSc1cc[c]s1 + [OH] (hydroxyl radical)	110.0
C-H	[CH2]Sc1ccc(O)s1 + [H] (hydrogen atom)	94.9
C-S	C[S] + Oc1cc[c]s1	91.7
O-H	CSc1ccc([O])s1 + [H] (hydrogen atom)	67.1
C-S	[CH3] (methyl radical) + Oc1ccc([S])s1	58.9

C#CCC(=O)OC[N+](=O)[O-]:

bond	radicals formed	enthalpy of homolysis (kcal/mol)
C-H	[C]#CCC(=O)OC[N+](=O)[O-] + [H] (hydrogen atom)	134.0
C-C	[C]#C + [CH2]C(=O)OC[N+](=O)[O-]	118.3
C-H	C#CCC(=O)O[CH][N+](=O)[O-] + [H] (hydrogen atom)	100.0
C-O	C#CC[C]=O + [O]C[N+](=O)[O-]	98.6
C-O	C#CCC([O])=O + [CH2][N+](=O)[O-]	87.5
C-H	C#C[CH]C(=O)OC[N+](=O)[O-] + [H] (hydrogen atom)	85.8
C-C	C#C[CH2] + O=[C]OC[N+](=O)[O-]	83.2
C-N	C#CCC(=O)O[CH2] + O=[N+][O-]	58.8

CC(=Cc1ccncc1)c1cccs1:

bond	radicals formed	enthalpy of homolysis (kcal/mol)
C-C	C[C]=Cc1ccncc1 + [c]1cccs1	117.7
C-H	CC(=Cc1ccncc1)c1cc[c]s1 + [H] (hydrogen atom)	117.5
C-C	[CH]=C(C)c1cccs1 + [c]1ccncc1	116.1
C-H	CC(=Cc1ccncc1)c1c[c]cs1 + [H] (hydrogen atom)	115.5
C-H	CC(=Cc1ccncc1)c1[c]ccs1 + [H] (hydrogen atom)	114.7
C-H	CC(=Cc1[c]cncc1)c1cccs1 + [H] (hydrogen atom)	111.3
C-H	CC(=Cc1c[c]ncc1)c1cccs1 + [H] (hydrogen atom)	107.2
C-H	CC(=[C]c1ccncc1)c1cccs1 + [H] (hydrogen atom)	103.5
C-C	[CH3] (methyl radical) + [C](=Cc1ccncc1)c1cccs1	91.0
C-H	[CH2]C(=Cc1ccncc1)c1cccs1 + [H] (hydrogen atom)	86.5